## Heats of reaction (computed, isolated molecules, 298.15 K, from a machine-learned potential, ±3 kJ/mol)

| reaction | type | ΔH (kJ/mol) | Gibbs energy of reaction (kJ/mol) |
| --- | --- | --- | --- |
| CC(C)CCS + ClCl (chlorine) → CC(CCl)CCS + Cl (hydrogen chloride) | chlorination of a saturated carbon | -121.1 | -117.8 |
| CC(C)CCS + C (methane) → CCC (propane) + CCCS | exchange of groups with methane | 17.0 | 8.6 |
| CC(C)CCS + ClCl (chlorine) → CC(C)CC(S)Cl + Cl (hydrogen chloride) | chlorination of a saturated carbon | -122.0 | -119.5 |
| CC(C)CCS + C (methane) → CCC(C)C + CS (methanethiol) | exchange of groups with methane | 16.0 | 7.0 |
| NN=CC(F)(F)F + C (methane) → C=NN + CC(F)(F)F | exchange of groups with methane | -6.2 | -9.6 |
| NN=CC(F)(F)F + C (methane) → CC=NN + FC(F)F (fluoroform) | exchange of groups with methane | 9.9 | 4.1 |
| NN=CC(F)(F)F + [H][H] (hydrogen) → NNCC(F)(F)F | hydrogenation of the C=N bond | -85.3 | -47.7 |
| N=C(N)Cc1cccs1 + C (methane) → CC(=N)N + Cc1cccs1 (2-methylthiophene) | exchange of groups with methane | 10.3 | -1.3 |
| N=C(N)Cc1cccs1 + O[N+](=O)[O-] (nitric acid) → N=C(N)Cc1sccc1[N+](=O)[O-] + O (water) | nitration of the aromatic ring with nitric acid | -123.2 | -115.0 |
| N=C(N)Cc1cccs1 + ClCl (chlorine) → N=C(N)Cc1cc(Cl)cs1 + Cl (hydrogen chloride) | chlorination of the aromatic ring | -113.1 | -110.9 |
| N=C(N)Cc1cccs1 + ClCl (chlorine) → N=C(N)C(Cl)c1cccs1 + Cl (hydrogen chloride) | chlorination of a saturated carbon | -112.8 | -109.5 |
| N=C(N)Cc1cccs1 + ClCl (chlorine) → N=C(N)Cc1sccc1Cl + Cl (hydrogen chloride) | chlorination of the aromatic ring | -117.4 | -114.9 |
| N=C(N)Cc1cccs1 + O[N+](=O)[O-] (nitric acid) → N=C(N)Cc1cc([N+](=O)[O-])cs1 + O (water) | nitration of the aromatic ring with nitric acid | -119.0 | -113.1 |
| N=C(N)Cc1cccs1 + [H][H] (hydrogen) → NC(N)Cc1cccs1 | hydrogenation of the C=N bond | -54.4 | -16.7 |
| N=C(N)Cc1cccs1 + C (methane) → CCc1cccs1 (2-ethylthiophene) + N=CN | exchange of groups with methane | 30.8 | 21.5 |
| NCCC(F)C1CC1 + [H][H] (hydrogen) → CC(C)C(F)CCN | opening of the three-membered ring with hydrogen | -154.3 | -120.8 |
| NCCC(F)C1CC1 + [H][H] (hydrogen) → CCCC(F)CCN | opening of the three-membered ring with hydrogen | -147.6 | -115.4 |
| NCCC(F)C1CC1 + ClCl (chlorine) → NCCC(F)C1(Cl)CC1 + Cl (hydrogen chloride) | chlorination of a saturated carbon | -122.5 | -117.1 |
| NCCC(F)C1CC1 + C (methane) → CC(F)C1CC1 + CCN (ethylamine) | exchange of groups with methane | 12.4 | 4.1 |
| NCCC(F)C1CC1 + C (methane) → CC1CC1 (methylcyclopropane) + NCCCF | exchange of groups with methane | 31.7 | 23.1 |
| NCCC(F)C1CC1 + ClCl (chlorine) → NC(Cl)CC(F)C1CC1 + Cl (hydrogen chloride) | chlorination of a saturated carbon | -148.6 | -144.7 |
| COC(=CC#N)C1CC1 + C (methane) → C=C(OC)C1CC1 + CC#N (acetonitrile) | exchange of groups with methane | 21.9 | 17.2 |
| COC(=CC#N)C1CC1 + Cl (hydrogen chloride) → COC(C(Cl)C#N)C1CC1 | addition of hydrogen chloride to the C=C bond | -3.9 | 40.1 |
| COC(=CC#N)C1CC1 + ClCl (chlorine) → COC(=CC#N)C1(Cl)CC1 + Cl (hydrogen chloride) | chlorination of a saturated carbon | -111.0 | -106.7 |
| COC(=CC#N)C1CC1 + C (methane) → C#N (hydrogen cyanide) + CC=C(OC)C1CC1 | exchange of groups with methane | 60.0 | 57.9 |
| COC(=CC#N)C1CC1 + O (water) → COC(O)(CC#N)C1CC1 | addition of water to the C=C bond | -52.5 | -3.3 |
| COC(=CC#N)C1CC1 + Br (hydrogen bromide) → COC(C(Br)C#N)C1CC1 | addition of hydrogen bromide to the C=C bond | -13.5 | 31.1 |
| COC(=CC#N)C1CC1 + O (water) → COC(=CC(N)=O)C1CC1 | addition of water to the C≡N bond | -73.4 | -25.3 |
| COC(=CC#N)C1CC1 + [H][H] (hydrogen) → COC(CC#N)C1CC1 | hydrogenation of the C=C bond | -92.8 | -56.5 |
| C=NC(=O)CCF + ClCl (chlorine) → C=NC(=O)C(Cl)CF + Cl (hydrogen chloride) | chlorination of a saturated carbon | -106.6 | -104.3 |
| C=NC(=O)CCF + [H][H] (hydrogen) → CNC(=O)CCF | hydrogenation of the C=N bond | -156.8 | -122.3 |
| C=NC(=O)CCF + C (methane) → C=NC(=O)CC + CF (fluoromethane) | exchange of groups with methane | 24.9 | 19.1 |
| C=NC(=O)CCF + ClCl (chlorine) → C=NC(=O)CC(F)Cl + Cl (hydrogen chloride) | chlorination of a saturated carbon | -127.6 | -124.9 |
| C=NC(=O)CCF + C (methane) → C=NC(C)=O + CCF | exchange of groups with methane | 5.6 | -3.5 |
| Oc1cccc(S)c1 + ClCl (chlorine) → Oc1ccc(Cl)c(S)c1 + Cl (hydrogen chloride) | chlorination of the aromatic ring | -120.5 | -117.6 |
| Oc1cccc(S)c1 + O[N+](=O)[O-] (nitric acid) → O=[N+]([O-])c1ccc(O)cc1S + O (water) | nitration of the aromatic ring with nitric acid | -121.0 | -111.3 |
| Oc1cccc(S)c1 + O[N+](=O)[O-] (nitric acid) → O=[N+]([O-])c1cc(O)cc(S)c1 + O (water) | nitration of the aromatic ring with nitric acid | -124.5 | -118.2 |
| Oc1cccc(S)c1 + ClCl (chlorine) → Oc1cc(S)ccc1Cl + Cl (hydrogen chloride) | chlorination of the aromatic ring | -126.8 | -124.1 |
| CCC(C)Cl → CC=CC + Cl (hydrogen chloride) | loss of hydrogen chloride | 65.3 | 21.5 |
| CCC(C)Cl + C (methane) → CC (ethane) + CC(C)Cl | exchange of groups with methane | 12.0 | 8.6 |
| CCC(C)Cl + ClCl (chlorine) → CCC(C)(Cl)Cl + Cl (hydrogen chloride) | chlorination of a saturated carbon | -120.2 | -116.5 |
| CCC(C)Cl + C (methane) → CCC (propane) + CCCl (chloroethane) | exchange of groups with methane | 25.6 | 18.2 |
| CCC(C)Cl + ClCl (chlorine) → CCC(Cl)CCl + Cl (hydrogen chloride) | chlorination of a saturated carbon | -115.3 | -113.6 |
| CCC(C)Cl → C=CCC (1-butene) + Cl (hydrogen chloride) | loss of hydrogen chloride | 76.5 | 31.3 |
| CCC(C)Cl + O (water) → CCC(C)O + Cl (hydrogen chloride) | exchange of chlorine for hydroxyl | 24.3 | 25.9 |
| CCOC(=O)C(O)OC + C (methane) → CC (ethane) + COC(=O)C(O)OC | exchange of groups with methane | 24.0 | 20.1 |
| CCOC(=O)C(O)OC → CCOC(=O)C(=O)OC + [H][H] (hydrogen) | loss of hydrogen from the alcohol | 37.4 | 1.0 |
| CCOC(=O)C(O)OC + ClCl (chlorine) → COC(O)C(=O)OC(C)Cl + Cl (hydrogen chloride) | chlorination of a saturated carbon | -123.9 | -120.1 |
| CCOC(=O)C(O)OC + O (water) → CCO (ethanol) + COC(O)C(=O)O | hydrolysis of the C(=O)-O bond | 23.2 | 17.4 |
| CCOC(=O)C(O)OC + C (methane) → CCOC=O + COC(C)O | exchange of groups with methane | 19.3 | 10.7 |
| CCOC(=O)C(O)OC + ClCl (chlorine) → COC(O)C(=O)OCCCl + Cl (hydrogen chloride) | chlorination of a saturated carbon | -111.2 | -108.9 |
| C#CCC=CCC(N)=O + O (water) → C#CCC=CCC(=O)O + N (ammonia) | hydrolysis of the C(=O)-N bond | 6.9 | 8.0 |
| C#CCC=CCC(N)=O + ClCl (chlorine) → C#CC(Cl)C=CCC(N)=O + Cl (hydrogen chloride) | chlorination of a saturated carbon | -109.0 | -105.8 |
| C#CCC=CCC(N)=O + [H][H] (hydrogen) → C=CCC=CCC(N)=O | hydrogenation of the C#C bond to C=C | -169.0 | -130.9 |
| C#CCC=CCC(N)=O + C=CC=C (1,3-butadiene) → C#CCC1CC=CCC1CC(N)=O | Diels-Alder reaction with 1,3-butadiene | -167.6 | -103.2 |
| C#CCC=CCC(N)=O + BrBr (bromine) → C#CCC(Br)C(Br)CC(N)=O | addition of bromine to the C=C bond | -119.4 | -67.1 |
| C#CCC=CCC(N)=O + O (water) → C#CCCC(O)CC(N)=O | addition of water to the C=C bond | -59.6 | -10.4 |
| C#CCC=CCC(N)=O + C (methane) → C#CC (propyne) + CC=CCC(N)=O | exchange of groups with methane | 5.2 | -0.6 |
| C#CCC=CCC(N)=O + [H][H] (hydrogen) → C#CCCCCC(N)=O | hydrogenation of the C=C bond | -121.7 | -84.4 |
| C=CC1CCN(SC)C1 + Br (hydrogen bromide) → CSN1CCC(C(C)Br)C1 | addition of hydrogen bromide to the C=C bond | -87.9 | -37.5 |
| C=CC1CCN(SC)C1 + C (methane) → C=C (ethylene) + CSN1CCC(C)C1 | exchange of groups with methane | 17.3 | 15.2 |
| C=CC1CCN(SC)C1 + [H][H] (hydrogen) → CCC1CCN(SC)C1 | hydrogenation of the C=C bond | -129.3 | -91.5 |
| C=CC1CCN(SC)C1 + O (water) → CSN1CCC(CCO)C1 | addition of water to the C=C bond | -35.6 | 11.2 |
| C=CC1CCN(SC)C1 + Cl (hydrogen chloride) → CSN1CCC(C(C)Cl)C1 | addition of hydrogen chloride to the C=C bond | -75.3 | -27.5 |
| C=CC1CCN(SC)C1 + BrBr (bromine) → CSN1CCC(C(Br)CBr)C1 | addition of bromine to the C=C bond | -130.6 | -77.2 |
| C=CC1CCN(SC)C1 + ClCl (chlorine) → C=CC1CCN(SCCl)C1 + Cl (hydrogen chloride) | chlorination of a saturated carbon | -116.9 | -113.6 |
| C=CC1CCN(SC)C1 + Cl (hydrogen chloride) → CSN1CCC(CCCl)C1 | addition of hydrogen chloride to the C=C bond | -64.2 | -18.1 |
| COC(=O)CC(C)SC + ClCl (chlorine) → COC(=O)C(Cl)C(C)SC + Cl (hydrogen chloride) | chlorination of a saturated carbon | -112.3 | -107.8 |
| COC(=O)CC(C)SC + O (water) → CO (methanol) + CSC(C)CC(=O)O | hydrolysis of the C(=O)-O bond | 20.6 | 15.4 |
| COC(=O)CC(C)SC + OO (hydrogen peroxide) → COC(=O)CC(C)S(C)=O + O (water) | oxidation of the sulfur atom with hydrogen peroxide | -220.8 | -214.4 |
| COC(=O)CC(C)SC + C (methane) → CCC(C)SC + COC=O (methyl formate) | exchange of groups with methane | 40.7 | 31.9 |
| COC(=O)CC(C)SC + C (methane) → COC(C)=O (methyl acetate) + CSC(C)C | exchange of groups with methane | 9.6 | -2.0 |
| COC(=O)CC(C)SC + ClCl (chlorine) → CSC(C)CC(=O)OCCl + Cl (hydrogen chloride) | chlorination of a saturated carbon | -118.4 | -114.9 |